# Bond dissociation enthalpies, computed (gas phase, 298.15 K, ±2 kJ/mol)

## COc1cccnc1C#N

| bond | radicals formed | bond dissociation enthalpy (kJ/mol) |
| --- | --- | --- |
| C-C | COc1[c]nccc1 + [C]#N | 519.0 |
| C-H | COc1c[c]cnc1C#N + [H] | 473.6 |
| C-H | COc1[c]ccnc1C#N + [H] | 472.3 |
| C-H | COc1cc[c]nc1C#N + [H] | 457.5 |
| C-O | C[O] + N#Cc1[c]cccn1 | 429.8 |
| C-H | [CH2]Oc1cccnc1C#N + [H] | 413.2 |
| C-O | [CH3] + N#Cc1ncccc1[O] | 284.3 |

## COc1cccnc1C(F)(F)F

| bond | radicals formed | bond dissociation enthalpy (kJ/mol) |
| --- | --- | --- |
| C-F | COc1cccnc1[C](F)F + [F] | 497.1 |
| C-H | COc1c[c]cnc1C(F)(F)F + [H] | 473.2 |
| C-H | COc1[c]ccnc1C(F)(F)F + [H] | 471.4 |
| C-H | COc1cc[c]nc1C(F)(F)F + [H] | 457.6 |
| C-O | C[O] + FC(F)(F)c1[c]cccn1 | 420.9 |
| C-C | COc1[c]nccc1 + F[C](F)F | 419.8 |
| C-H | [CH2]Oc1cccnc1C(F)(F)F + [H] | 411.9 |
| C-O | [CH3] + [O]c1cccnc1C(F)(F)F | 284.3 |

## COc1cccnc1C(N)=O

| bond | radicals formed | bond dissociation enthalpy (kJ/mol) |
| --- | --- | --- |
| N-H | COc1cccnc1C([NH])=O + [H] | 477.9 |
| C-H | COc1c[c]cnc1C(N)=O + [H] | 472.6 |
| C-H | COc1[c]ccnc1C(N)=O + [H] | 468.1 |
| C-H | COc1cc[c]nc1C(N)=O + [H] | 455.0 |
| C-N | COc1cccnc1[C]=O + [NH2] | 422.8 |
| C-O | C[O] + NC(=O)c1[c]cccn1 | 410.9 |
| C-H | [CH2]Oc1cccnc1C(N)=O + [H] | 409.2 |
| C-C | COc1[c]nccc1 + N[C]=O | 387.1 |
| C-O | [CH3] + NC(=O)c1ncccc1[O] | 286.2 |

## COc1cccnc1C1CC1

| bond | radicals formed | bond dissociation enthalpy (kJ/mol) |
| --- | --- | --- |
| C-H | COc1c[c]cnc1C1CC1 + [H] | 473.3 |
| C-H | COc1[c]ccnc1C1CC1 + [H] | 467.8 |
| C-H | COc1cccnc1C1[CH]C1 + [H] | 455.0 |
| C-C | COc1[c]nccc1 + [CH]1CC1 | 454.0 |
| C-H | COc1cc[c]nc1C1CC1 + [H] | 452.8 |
| C-O | C[O] + [c]1cccnc1C1CC1 | 421.5 |
| C-H | COc1cccnc1[C]1CC1 + [H] | 421.0 |
| C-H | [CH2]Oc1cccnc1C1CC1 + [H] | 408.5 |
| C-O | [CH3] + [O]c1cccnc1C1CC1 | 261.0 |